# Computed proton affinities (isolated molecules, 298.15 K, machine-learned potential, ±0.5 kcal/mol)

## COC(=O)C(C)=NO

ion formed: atom; proton affinity (kcal/mol)
- COC(=O)C(C)=[NH+]O: N; 207.1
- COC(=[OH+])C(C)=NO: O; 203.7
- C[OH+]C(=O)C(C)=NO: O; 185.2

## CCCNCNC(C)=O

- CCC[NH2+]CNC(C)=O: N; 232.0
- CCCNCNC(C)=[OH+]: O; 225.8

## O=S(=O)(Nc1ccc2ncnnc2c1)c1nccc2ncncc12

- O=S(=O)(Nc1ccc2nc[nH+]nc2c1)c1nccc2ncncc12: N; 218.2
- O=S(=O)(Nc1ccc2ncn[nH+]c2c1)c1nccc2ncncc12: N; 217.9
- O=S(=O)(Nc1ccc2ncnnc2c1)c1[nH+]ccc2ncncc12: N; 212.4
- O=S(=O)(Nc1ccc2ncnnc2c1)c1nccc2nc[nH+]cc12: N; 211.4
- O=S(=O)(Nc1ccc2[nH+]cnnc2c1)c1nccc2ncncc12: N; 208.8
- O=S(=O)(Nc1ccc2ncnnc2c1)c1nccc2[nH+]cncc12: N; 208.2
- O=S(=[OH+])(Nc1ccc2ncnnc2c1)c1nccc2ncncc12: O; 193.0